Conformers of CSCC[C@@H](Br)c1ccc([N+](=O)[O-])cc1, calculated (gas phase, atoms numbered as in the SMILES, hydrogens last, machine-learned potential, ±0.1 kcal/mol)

conformer,shape,energy above the lowest (kcal/mol)
1,C1-S2-C3-C4 -65°; S2-C3-C4-C5 -57°; C3-C4-C5-Br6 178°; C4-C5-C7-C8 116°; C9-C10-N11-O12 2°,0.00
2,C1-S2-C3-C4 71°; S2-C3-C4-C5 61°; C3-C4-C5-Br6 65°; C4-C5-C7-C8 -60°; C9-C10-N11-O12 0°,0.31
3,C1-S2-C3-C4 177°; S2-C3-C4-C5 -61°; C3-C4-C5-Br6 -179°; C4-C5-C7-C8 -63°; C9-C10-N11-O12 -179°,0.38
4,C1-S2-C3-C4 -169°; S2-C3-C4-C5 65°; C3-C4-C5-Br6 63°; C4-C5-C7-C8 122°; C9-C10-N11-O12 -178°,0.93